Bonds broken and formed (calculated, gas phase, 298.15 K, bond dissociation enthalpies in kJ/mol, ±2 kJ/mol)

COCC(=O)CC1CO1 + ClCl → COCC(=O)CCl + ClC1CO1: ΔH -70 kJ/mol
  broken: C-C in COCC(=O)CC1CO1 373, Cl-Cl in ClCl 242
  formed: C-Cl in COCC(=O)CCl 312, C-Cl in ClC1CO1 373